Relaxed molecules: calculated positions (Å); atoms in the order of the SMILES, hydrogens last

C=CCCC(=O)CC(=C)C

atom,x (Å),y (Å),z (Å)
C1,1.795,-2.160,-0.087
C2,0.712,-1.988,-0.843
C3,0.648,-1.076,-2.030
C4,-0.245,0.131,-1.750
C5,0.390,1.104,-0.779
O6,1.590,1.247,-0.711
C7,-0.553,1.879,0.122
C8,-0.972,1.006,1.280
C9,-2.223,0.552,1.391
C10,0.103,0.666,2.267
H11,1.785,-2.816,0.771
H12,2.717,-1.639,-0.311
H13,-0.204,-2.509,-0.583
H14,0.252,-1.617,-2.891
H15,1.648,-0.727,-2.282
H16,-0.430,0.693,-2.671
H17,-1.220,-0.179,-1.369
H18,-1.432,2.187,-0.445
H19,-0.022,2.759,0.483
H20,-2.984,0.814,0.669
H21,-2.514,-0.084,2.216
H22,0.935,0.161,1.775
H23,0.504,1.573,2.721
H24,-0.281,0.021,3.056

CC(=O)C/C=C(\C)C1CC1

atom,x (Å),y (Å),z (Å)
C1,1.645,-2.198,-1.563
C2,0.621,-2.694,-0.576
O3,0.795,-3.690,0.090
C4,-0.641,-1.857,-0.437
C5,-0.355,-0.657,0.421
C6,-0.184,0.606,0.013
C7,-0.244,1.062,-1.416
C8,0.085,1.708,0.978
C9,-0.354,1.652,2.408
C10,-1.066,2.565,1.446
H11,1.250,-2.311,-2.574
H12,2.563,-2.768,-1.465
H13,1.837,-1.137,-1.405
H14,-0.991,-1.562,-1.425
H15,-1.397,-2.484,0.034
H16,-0.248,-0.869,1.479
H17,0.715,1.496,-1.709
H18,-0.477,0.263,-2.115
H19,-0.993,1.849,-1.526
H20,1.003,2.251,0.786
H21,0.290,2.100,3.148
H22,-0.888,0.776,2.743
H23,-2.054,2.265,1.128
H24,-0.911,3.629,1.535

COC(=O)C[C@H](F)NC(C)=O

atom,x (Å),y (Å),z (Å)
C1,-0.906,-2.238,2.997
O2,0.267,-1.794,2.301
C3,0.024,-1.142,1.163
O4,-1.090,-0.935,0.741
C5,1.299,-0.735,0.470
C6,1.218,0.655,-0.128
F7,1.035,1.542,0.940
N8,0.175,0.795,-1.068
C9,0.253,1.726,-2.078
C10,-1.026,1.898,-2.854
O11,1.271,2.339,-2.321
H12,-1.519,-1.385,3.274
H13,-0.541,-2.754,3.878
H14,-1.485,-2.908,2.367
H15,1.491,-1.455,-0.326
H16,2.124,-0.777,1.176
H17,2.151,0.940,-0.607
H18,-0.714,0.389,-0.819
H19,-1.767,2.394,-2.225
H20,-1.431,0.934,-3.156
H21,-0.831,2.510,-3.727

CC/C=C\C=C/OC(C)=O

atom,x (Å),y (Å),z (Å)
C1,1.575,2.763,2.402
C2,1.983,1.391,1.865
C3,1.630,1.240,0.419
C4,0.728,0.398,-0.111
C5,-0.079,-0.552,0.633
C6,-0.976,-1.378,0.086
O7,-1.177,-1.374,-1.280
C8,-2.142,-2.201,-1.768
C9,-2.213,-2.082,-3.258
O10,-2.820,-2.913,-1.080
H11,1.871,2.879,3.444
H12,2.045,3.561,1.827
H13,0.496,2.895,2.334
H14,1.520,0.609,2.464
H15,3.063,1.271,1.979
H16,2.147,1.909,-0.260
H17,0.572,0.419,-1.181
H18,0.024,-0.617,1.706
H19,-1.586,-2.077,0.635
H20,-3.011,-2.714,-3.632
H21,-2.389,-1.045,-3.534
H22,-1.262,-2.384,-3.690

CC#CCC(=S)OC[SiH3]

atom,x (Å),y (Å),z (Å)
C1,1.919,2.983,-1.126
C2,1.274,2.228,-0.057
C3,0.746,1.604,0.828
C4,0.081,0.854,1.893
C5,-1.038,-0.011,1.354
S6,-2.605,0.164,1.747
O7,-0.536,-0.928,0.529
C8,-1.449,-1.829,-0.124
Si9,-0.423,-2.955,-1.230
H10,2.924,3.281,-0.834
H11,1.994,2.382,-2.030
H12,1.352,3.882,-1.360
H13,0.800,0.199,2.387
H14,-0.336,1.529,2.634
H15,-2.179,-1.247,-0.689
H16,-2.008,-2.386,0.632
H17,0.510,-3.748,-0.412
H18,0.329,-2.149,-2.208
H19,-1.355,-3.854,-1.935

O=C(CCc1ccccc1)C[C@H](O)CCO

atom,x (Å),y (Å),z (Å)
O1,-0.733,-2.177,-1.017
C2,-1.002,-1.434,-0.091
C3,-2.433,-1.022,0.173
C4,-2.614,0.453,0.530
C5,-1.989,1.416,-0.452
C6,-1.915,1.131,-1.816
C7,-1.345,2.043,-2.700
C8,-0.840,3.250,-2.235
C9,-0.906,3.543,-0.878
C10,-1.474,2.630,0.004
C11,0.065,-0.935,0.854
C12,1.461,-1.402,0.477
O13,1.526,-2.826,0.463
C14,2.505,-0.896,1.454
C15,3.917,-1.343,1.106
O16,4.143,-2.713,1.370
H17,-3.015,-1.302,-0.703
H18,-2.792,-1.635,1.004
H19,-3.685,0.655,0.605
H20,-2.202,0.650,1.521
H21,-2.292,0.192,-2.198
H22,-1.295,1.803,-3.753
H23,-0.394,3.955,-2.923
H24,-0.511,4.477,-0.503
H25,-1.518,2.862,1.060
H26,-0.186,-1.274,1.864
H27,0.028,0.158,0.867
H28,1.697,-1.024,-0.524
H29,0.926,-3.108,-0.239
H30,2.261,-1.242,2.461
H31,2.466,0.197,1.456
H32,4.121,-1.109,0.053
H33,4.637,-0.792,1.709
H34,3.391,-3.186,0.995